Computed conformers of C=C[C@H](CO)OC/C=C/Br (isolated molecules, atoms numbered as in the SMILES, hydrogens last, machine-learned potential, ±0.1 kcal/mol)

conformer	shape	energy above the lowest (kcal/mol)
1	C1-C2-C3-C4 -119°; C2-C3-C4-O5 -179°; C3-C4-O5-H17 51°; C2-C3-O6-C7 -67°; C3-O6-C7-C8 -66°	0.00
2	C1-C2-C3-C4 -119°; C2-C3-C4-O5 -179°; C3-C4-O5-H17 52°; C2-C3-O6-C7 -73°; C3-O6-C7-C8 -178°	0.75
3	C1-C2-C3-C4 -122°; C2-C3-C4-O5 -61°; C3-C4-O5-H17 -54°; C2-C3-O6-C7 -64°; C3-O6-C7-C8 -173°	1.29
4	C1-C2-C3-C4 -125°; C2-C3-C4-O5 -62°; C3-C4-O5-H17 -54°; C2-C3-O6-C7 -67°; C3-O6-C7-C8 -175°	1.41
5	C1-C2-C3-C4 -120°; C2-C3-C4-O5 180°; C3-C4-O5-H17 51°; C2-C3-O6-C7 -76°; C3-O6-C7-C8 -84°	1.46